# Heats of reaction, calculated (gas phase, 298.15 K, from a machine-learned potential, ±0.03 eV)

reaction: type | heat of reaction (eV)
- CS(=O)(=O)c1ccc(S)[nH]1 + O[N+](=O)[O-] = CS(=O)(=O)c1[nH]c(S)cc1[N+](=O)[O-] + O: nitration of the aromatic ring with nitric acid | -1.126
- CS(=O)(=O)c1ccc(S)[nH]1 + ClCl = CS(=O)(=O)c1[nH]c(S)cc1Cl + Cl: chlorination of the aromatic ring | -1.119
- CS(=O)(=O)c1ccc(S)[nH]1 + O[N+](=O)[O-] = CS(=O)(=O)c1cc([N+](=O)[O-])c(S)[nH]1 + O: nitration of the aromatic ring with nitric acid | -1.232
- CS(=O)(=O)c1ccc(S)[nH]1 + ClCl = O=S(=O)(CCl)c1ccc(S)[nH]1 + Cl: chlorination of a saturated carbon | -1.016
- O=C(CB(O)O)OCc1ccc(Cl)cc1 + C = COC(=O)CB(O)O + Cc1ccc(Cl)cc1: exchange of groups with methane | 0.166
- O=C(CB(O)O)OCc1ccc(Cl)cc1 + ClCl = O=C(CB(O)O)OC(Cl)c1ccc(Cl)cc1 + Cl: chlorination of a saturated carbon | -1.236
- O=C(CB(O)O)OCc1ccc(Cl)cc1 + C = CCB(O)O + O=COCc1ccc(Cl)cc1: exchange of groups with methane | 0.681
- O=C(CB(O)O)OCc1ccc(Cl)cc1 + O = O=C(O)CB(O)O + OCc1ccc(Cl)cc1: hydrolysis of the C(=O)-O bond | 0.218